Geometry, calculated (gas phase, Å, at the energy minimum)

21
C8H8N2O3
H -0.3320 3.6352 -1.7263
N 0.5211 -3.1334 -1.2208
O 1.5549 -2.5520 -1.5006
C -0.5348 -1.6043 0.4522
C -0.0280 1.0169 1.1039
H 1.4960 -1.7371 0.5686
H -1.3709 -1.4757 1.1283
C -0.0378 -2.9565 0.1390
N 0.6871 -2.1151 1.0609
O -0.4764 -0.6894 -0.5756
H -0.6214 1.2190 -2.2259
C -0.2478 2.9067 -0.9326
O -0.1121 -3.8710 -1.9563
H 0.3434 2.6840 2.3921
H 0.0788 0.2887 1.8947
H 0.1456 4.3702 0.5929
C 0.0204 3.3209 0.3706
C -0.3041 0.6255 -0.1999
C 0.1291 2.3749 1.3790
C -0.4120 1.5616 -1.2231
H -0.4991 -3.8692 0.4788

Structure: O=[N+]([O-])[C@H]1N[C@H]1Oc1ccccc1

21
C8H8N2O3
H -3.6755 -0.7342 -0.0725
C 2.2701 0.4115 0.8470
N -2.1006 -2.3528 0.9956
H -1.8438 0.2650 0.9153
C -1.7463 -0.1340 -0.0892
C -1.8579 -1.6076 -0.2492
H 0.5804 2.2144 -2.1152
C 2.9984 1.3302 0.1072
C 0.3494 0.7965 -0.5373
H 2.7301 -0.1042 1.6777
C 2.3919 1.9811 -0.9656
C 0.9404 0.1330 0.5313
O -1.3508 -3.2853 1.2279
H 2.9501 2.6979 -1.5505
H 0.3974 -0.5988 1.1107
O -0.9494 0.5924 -0.9435
H -1.2795 -2.1782 -0.9563
N -2.8925 -0.7172 -0.7193
H 4.0279 1.5384 0.3587
O -3.0110 -1.9675 1.7171
C 1.0708 1.7193 -1.2899

Structure: O=[N+]([O-])[C@H]1N[C@@H]1Oc1ccccc1

24
C8H9BN2O4
C -1.0866 1.7781 1.5449
O 1.2854 -3.7977 -1.3982
H 1.8551 1.0954 -0.8714
H -1.3394 -1.6806 -0.6241
N 0.1450 -2.2371 0.8132
N -0.7526 4.2000 1.2858
C 1.0304 1.2891 -0.1986
C 0.3300 0.2208 0.3611
C -0.3754 2.8190 0.9659
O -0.1039 5.0995 0.7708
O -0.5261 -3.3658 -2.8219
C 0.6985 -1.1694 -0.0003
H 0.8088 -3.0039 0.8451
O -1.6937 4.3693 2.0472
C -0.3386 -2.0965 -0.5783
B 0.1317 -3.1206 -1.6539
C 0.6830 2.5994 0.0991
H 1.2120 3.4391 -0.3223
H 1.5254 -4.3959 -2.1087
H -1.2445 -0.3598 1.6872
C -0.7255 0.4750 1.2381
H -1.3292 -2.8564 -2.9275
H -1.8966 1.9983 2.2219
H 1.7067 -1.2994 -0.3751

Structure: O=[N+]([O-])c1ccc([C@H]2N[C@@H]2B(O)O)cc1

25
C10H10N2O3
C 0.4954 -0.2785 -0.1559
O 3.6706 -1.8588 3.2461
H -0.1118 -2.2590 0.3788
C -2.9106 2.0962 -1.4236
C 1.6257 -1.6458 1.4833
C 2.4645 0.5727 0.9633
H -2.2114 -0.5248 0.3424
C -0.6181 -0.0616 -1.1104
C 0.6028 -1.4696 0.5632
C -2.0294 -0.2095 -0.6783
H 1.3629 1.6521 -0.5188
H -4.0979 0.2653 -1.2116
H -3.7774 2.7417 -1.4629
H -0.4439 0.6822 -1.8782
C 1.4352 0.7325 0.0466
H 3.2003 1.3422 1.1343
H -1.7021 -1.1081 -2.4700
N 3.6190 -0.7961 2.6445
O -2.7660 1.2179 -2.5464
C 2.5375 -0.6175 1.6694
C -3.0867 0.6529 -1.2756
O 4.4027 0.1295 2.7984
H 1.7300 -2.5585 2.0483
N -1.4037 -1.2421 -1.5087
H -1.9877 2.5450 -1.0785

Structure: O=[N+]([O-])c1ccc([C@H]2N[C@@H]2[C@H]2CO2)cc1

27
C10H12N2O3
H -2.1586 -1.3313 -2.2796
H -0.5723 0.5250 -1.5857
H -2.5813 0.8925 0.4969
C -3.2559 0.4926 -2.5336
C 1.1168 -1.4451 1.2434
H -2.5856 0.8775 -3.3081
C 1.2296 0.9080 0.7348
H 3.1603 1.8275 1.0313
H -3.0949 2.0968 -1.4451
H -4.0923 0.0066 -3.0311
N 4.5864 -0.2481 1.8640
H 0.7316 1.8154 0.4245
C 2.4607 -1.4470 1.5887
C -2.5158 -0.5074 -1.6572
H 2.9613 -2.3403 1.9263
O 5.0889 -1.3063 2.2137
N -1.6088 0.9869 0.2235
H -3.2096 -0.9224 -0.9218
O -3.8147 1.5581 -1.7819
C 3.1660 -0.2575 1.4972
C 0.4928 -0.2745 0.8111
C -0.9332 -0.3078 0.4063
H -1.5174 -1.1100 0.8418
O 5.1825 0.8171 1.7976
C -1.3576 0.1323 -0.9471
H 0.5475 -2.3624 1.3128
C 2.5737 0.9238 1.0773

Structure: O=[N+]([O-])c1ccc([C@H]2N[C@@H]2CCO)cc1

23
C9H9ClN2O2
C 0.2692 -0.5214 1.1347
H 0.2476 3.7915 0.3419
H -2.4160 1.9608 1.9587
O 2.9775 -3.4810 0.3163
C 1.2077 -1.5188 0.9009
C 0.0582 2.7967 -0.0496
Cl 0.2865 2.8753 -1.8201
H 0.2321 -0.0129 2.0868
H 0.3634 -2.3278 -2.2868
C -0.6436 -0.1655 0.1443
H 1.9206 -1.8158 1.6536
C 0.3193 -1.8135 -1.3401
C -0.6102 -0.8162 -1.0907
N 2.1994 -3.2052 -0.5850
C -1.3324 2.3422 0.2564
N -1.5095 1.7255 1.5746
C -1.6590 0.8971 0.3729
O 2.1817 -3.7472 -1.6803
H -1.3126 -0.5336 -1.8633
H -2.1196 2.9859 -0.1156
H -2.6663 0.6285 0.0781
H 0.7923 2.1022 0.3460
C 1.2137 -2.1467 -0.3335

Structure: O=[N+]([O-])c1ccc([C@H]2N[C@H]2CCl)cc1